Conformers (computed, gas phase, atoms numbered as in the SMILES, hydrogens last, machine-learned potential, ±0.4 kJ/mol)

CC[C@H](C)C#Cc1nnc([N+](=O)[O-])s1:

conformer: shape, relative energy (kJ/mol)
1: C1-C2-C3-C4 -175°; N9-C10-N11-O12 -180°, 0.00
2: C1-C2-C3-C4 -176°; N9-C10-N11-O12 0°, 0.46
3: C1-C2-C3-C4 62°; N9-C10-N11-O12 -180°, 3.41
4: C1-C2-C3-C4 -64°; N9-C10-N11-O12 0°, 3.56

CC[C@H](C)[C@H](Cl)[C@H]1SCSC[C@H]1N:

1: C1-C2-C3-C4 -178°; C2-C3-C5-Cl6 50°; C3-C5-C7-S8 -168°; C11-C12-N13-H30 -56°; C5 on C7 equatorial; N13 on C12 axial, 0.00
2: C1-C2-C3-C4 -61°; C2-C3-C5-Cl6 -56°; C3-C5-C7-S8 -77°; C11-C12-N13-H30 -62°; C5 on C7 equatorial; N13 on C12 axial, 3.30
3: C1-C2-C3-C4 -61°; C2-C3-C5-Cl6 64°; C3-C5-C7-S8 -173°; C11-C12-N13-H30 60°, 9.71
4: C1-C2-C3-C4 67°; C2-C3-C5-Cl6 -55°; C3-C5-C7-S8 77°; C11-C12-N13-H30 -45°; C5 on C7 equatorial; N13 on C12 axial, 9.96
5: C1-C2-C3-C4 -71°; C2-C3-C5-Cl6 -67°; C3-C5-C7-S8 71°; C11-C12-N13-H30 -45°; C5 on C7 equatorial; N13 on C12 axial, 10.07

CC[C@H](C)[C@]1(NC(C)=O)COCCC[C@H]1CO:

1: C1-C2-C3-C4 -87°; C2-C3-C5-N6 -48°; C3-C5-N6-C7 -62°; C5-N6-C7-C8 173°; C14-C15-C16-O17 61°; hydrogen bond N6-H···O17 1.95 Å, 0.00
2: C1-C2-C3-C4 -79°; C2-C3-C5-N6 161°; C3-C5-N6-C7 50°; C5-N6-C7-C8 -177°; C14-C15-C16-O17 55°; hydrogen bond N6-H···O11 1.99 Å; hydrogen bond O17-H···O9 1.98 Å, 1.87
3: C1-C2-C3-C4 -60°; C2-C3-C5-N6 87°; C3-C5-N6-C7 -71°; C5-N6-C7-C8 178°; C14-C15-C16-O17 -152°; hydrogen bond N6-H···O17 1.91 Å, 8.51
4: C1-C2-C3-C4 -64°; C2-C3-C5-N6 63°; C3-C5-N6-C7 -158°; C5-N6-C7-C8 -173°; C14-C15-C16-O17 -149°, 13.50
5: C1-C2-C3-C4 -146°; C2-C3-C5-N6 -175°; C3-C5-N6-C7 61°; C5-N6-C7-C8 173°; C14-C15-C16-O17 82°; hydrogen bond O17-H···O11 1.82 Å, 15.65